Proton affinities (calculated, gas phase, 298.15 K, ±0.5 kcal/mol)

CC(C)C=CC=N

ion formed: atom, proton affinity (kcal/mol)
CC(C)C=CC=[NH2+]: N, 226.7

CC(=O)CCC(C)Cc1ccccc1

CC(=[OH+])CCC(C)Cc1ccccc1: O, 205.6

CC(=O)OCOB(O)O

CC(=[OH+])OCOB(O)O: O, 199.6
CC(=O)OCOB(O)[OH2+]: O, 186.9

C#CCC(=O)Nc1cccc(C(C)(C)C)c1

C#CCC(=[OH+])Nc1cccc(C(C)(C)C)c1: O, 212.1